Calculated conformers of CN(C)c1cccc(OCCO)c1 (gas phase, atoms numbered as in the SMILES, hydrogens last, machine-learned potential, ±0.4 kJ/mol)

conformer	shape	relative energy (kJ/mol)
1	C1-N2-C4-C5 -165°; C7-C8-O9-C10 2°; C8-O9-C10-C11 176°; O9-C10-C11-O12 -62°; C10-C11-O12-H27 53°	0.0
2	C1-N2-C4-C5 17°; C7-C8-O9-C10 -179°; C8-O9-C10-C11 -179°; O9-C10-C11-O12 63°; C10-C11-O12-H27 -54°	1.3
3	C1-N2-C4-C5 178°; C7-C8-O9-C10 2°; C8-O9-C10-C11 176°; O9-C10-C11-O12 -63°; C10-C11-O12-H27 53°	1.4
4	C1-N2-C4-C5 -19°; C7-C8-O9-C10 1°; C8-O9-C10-C11 82°; O9-C10-C11-O12 59°; C10-C11-O12-H27 -51°	5.9